## Calculated geometry and vibrations of CC(=O)Cc1ccc(B(O)O)cc1, C9H11BO3 (isolated molecules, Å, at the energy minimum)

Harmonic vibrations (cm^-1): 23, 37, 42, 59, 124, 127, 148, 262, 294, 318, 383, 402, 432, 471, 480, 495, 534, 572, 595, 646, 664, 692, 753, 803, 832, 851, 865, 899, 976, 993, 997, 1023, 1031, 1042, 1047, 1127, 1131, 1162, 1211, 1226, 1263, 1295, 1314, 1354, 1390, 1396, 1409, 1448, 1471, 1481, 1487, 1555, 1609, 1658, 1774, 3042, 3058, 3113, 3122, 3148, 3165, 3171, 3184, 3197, 3860, 3900
Zero-point energy: 119.6 kcal/mol
Entropy at 298.15 K (vibrations below 60 cm^-1 counted as 60): 475.9 J/(mol K)
Rotational constants (GHz): 2.022, 0.355, 0.330

24
C9H11BO3
O 2.3935 -0.0627 3.5968
C -0.9745 0.3349 -0.2904
H 2.9750 -0.4517 4.2532
C 0.7742 -0.5576 1.7399
O -1.7535 -0.6402 -3.3057
C -1.3164 0.3361 -2.7389
O 2.0296 -2.3251 3.1586
C 0.5871 0.8066 1.4939
H 1.5613 -2.9526 2.6096
C -0.8012 -1.0294 -0.0538
H 0.5757 1.3129 -2.5065
H -1.9704 1.8777 -1.3870
H -1.3375 -1.7471 -0.6612
H 0.1666 -2.5301 1.0958
C -0.2707 1.2472 0.4927
B 1.7589 -1.0183 2.8637
C 0.0597 -1.4617 0.9454
C -0.1674 1.1408 -3.2851
C -1.8849 0.7907 -1.4047
H -2.8745 0.3501 -1.2976
H 1.1238 1.5266 2.0963
H -0.3985 2.3083 0.3199
H -0.5365 2.1165 -3.6047
H 0.2805 0.6279 -4.1300